Geometry and vibrations (computed, isolated molecules, Å, at the energy minimum)

CN(C)c1cscc1N, C6H10N2S:

19
C6H10N2S
H -0.8232 -1.8980 2.1976
H -0.1026 1.8069 1.8356
H -1.6005 -0.3142 2.0421
C -0.0197 2.0958 -1.6655
H -0.0030 2.5536 -2.6400
N -0.2243 -0.7892 0.5487
H 0.8150 -2.6005 0.5938
H 1.3389 -1.4765 -0.6709
H 0.0749 -0.4343 2.6261
C -0.6635 -0.8552 1.9294
C -0.1219 0.5264 0.0465
C -0.1001 0.7659 -1.3688
N -0.1357 -0.2987 -2.2774
C -0.0845 1.6900 0.7661
S -0.0061 3.0656 -0.2490
H 1.8087 -1.1887 1.0169
H -0.6811 -1.0657 -1.9072
H -0.4790 -0.0292 -3.1852
C 1.0078 -1.5541 0.3613

Vibrational wavenumbers, cm⁻¹: 90, 148, 195, 248, 265, 296, 307, 340, 367, 397, 489, 505, 552, 582, 648, 717, 774, 776, 810, 873, 894, 959, 1077, 1110, 1126, 1139, 1189, 1209, 1217, 1264, 1330, 1444, 1463, 1468, 1492, 1504, 1512, 1515, 1543, 1613, 1655, 2962, 2976, 3083, 3085, 3133, 3143, 3245, 3257, 3520, 3633
Zero-point energy: 98.8 kcal/mol
Entropy at 298.15 K (vibrations below 60 cm^-1 counted as 60): 388.3 J/(mol K)
Rotational constants (GHz): 2.251, 1.147, 0.827

CN(C)c1cscc1N(C)C, C8H14N2S:

25
C8H14N2S
C -2.7670 0.9176 0.2684
H 2.9695 1.3228 -0.0665
C 0.5526 -1.3958 -1.5120
C -0.3484 2.3074 0.4700
H -3.6020 0.2325 0.1356
H 3.0803 -0.9733 0.6331
C 1.9085 1.4208 0.0796
H -1.1824 2.9483 0.6943
H -1.6281 -0.5465 2.1912
H -0.5013 -1.1352 -1.4791
H 3.1739 -0.7643 -1.1303
S 1.2355 2.9531 0.4352
C -0.3717 0.9589 0.2276
C -1.5234 -0.9249 1.1659
N -1.5325 0.1639 0.1932
H -2.8922 1.4267 1.2348
H 0.6535 -2.4794 -1.5609
N 1.2178 -0.9138 -0.3050
H -2.3571 -1.5933 0.9547
C 0.9571 0.4399 -0.0217
H -0.5920 -1.4780 1.0885
H -2.7950 1.6618 -0.5251
H 0.9986 -0.9609 -2.4159
H 2.7209 -2.3324 -0.4416
C 2.6250 -1.2559 -0.3140

Vibrational wavenumbers, cm⁻¹: 87, 97, 153, 155, 173, 242, 249, 268, 306, 311, 340, 358, 360, 400, 403, 526, 536, 550, 601, 653, 744, 761, 782, 888, 903, 939, 977, 1079, 1079, 1121, 1126, 1127, 1185, 1185, 1188, 1188, 1234, 1267, 1311, 1344, 1420, 1442, 1442, 1462, 1469, 1492, 1493, 1497, 1504, 1510, 1512, 1520, 1525, 1545, 1599, 2958, 2958, 2972, 2974, 3082, 3082, 3083, 3084, 3130, 3131, 3146, 3147, 3261, 3262
Zero-point energy: 134.2 kcal/mol
Entropy at 298.15 K (vibrations below 60 cm^-1 counted as 60): 432.1 J/(mol K)
Rotational constants (GHz): 1.038, 1.028, 0.573

COC(=O)c1cscc1C(C)(C)C, C10H14O2S:

27
C10H14O2S
H 1.4474 -1.7048 1.4554
O 1.2392 1.5568 -0.4920
H 2.2587 -2.0571 -0.0735
C -0.2544 -2.9515 -0.2371
H 0.6831 -0.0948 -1.9008
H 1.0300 -1.7866 -2.2590
H -2.2697 -2.1375 1.0027
H 1.9431 -0.3827 0.3831
C 0.3224 -1.1105 -1.7759
H 0.4486 5.0026 0.3954
O -0.1086 3.0712 0.4479
C 0.2208 1.8097 0.1053
C 1.5450 -1.3916 0.4150
C 0.8467 4.0566 0.0468
H 1.8132 3.8554 0.5011
H -0.6402 -1.2127 -2.2788
S -2.9763 0.0780 1.6723
C -0.8336 -0.5943 0.3903
H -0.3446 -3.3055 0.7904
C -1.9686 -1.1061 0.9620
C -1.9106 1.3162 1.2314
C -0.8087 0.8456 0.5567
H -2.1186 2.3425 1.4755
H -1.2059 -3.1050 -0.7473
C 0.1905 -1.4884 -0.2962
H 0.4941 -3.5667 -0.7362
H 0.9569 4.0612 -1.0345

Vibrational wavenumbers, cm⁻¹: 15, 102, 110, 144, 148, 174, 208, 213, 230, 257, 278, 318, 346, 348, 349, 372, 415, 449, 500, 522, 568, 682, 685, 737, 800, 805, 847, 849, 906, 923, 952, 953, 966, 975, 1049, 1059, 1078, 1150, 1186, 1196, 1222, 1245, 1248, 1273, 1292, 1395, 1397, 1400, 1426, 1457, 1483, 1484, 1496, 1499, 1501, 1509, 1510, 1520, 1532, 1551, 1773, 3028, 3031, 3034, 3064, 3097, 3099, 3107, 3110, 3146, 3162, 3164, 3177, 3266, 3271
Zero-point energy: 139.9 kcal/mol
Entropy at 298.15 K (vibrations below 60 cm^-1 counted as 60): 477.5 J/(mol K)
Rotational constants (GHz): 0.864, 0.624, 0.395

COC(=O)c1cscc1C(C)C, C9H12O2S:

24
C9H12O2S
C -0.4862 -2.8028 1.0792
H -2.0989 -0.6641 1.7450
H -0.5036 -1.5811 -0.6781
H -1.2497 -3.4734 0.6866
C -0.5956 -1.4442 0.3991
H 1.1770 -1.4462 2.6898
H -0.6471 -2.7209 2.1555
H 0.7770 3.7851 -2.9339
C 1.8690 1.4010 0.7828
H -0.7667 2.9051 -2.7527
O 0.8141 2.3447 -1.5285
C -1.9675 -0.8252 0.6738
H -2.0801 0.1270 0.1608
O -0.4871 0.5412 -1.8154
H 0.4885 -3.2601 0.9118
C 0.8790 0.7039 0.1363
H 2.3273 2.3206 0.4636
H -2.7581 -1.4914 0.3278
S 2.3530 0.6274 2.2134
C 0.3175 1.1513 -1.1523
C 1.2334 -0.6462 1.9720
H 0.5922 2.1309 -3.5816
C 0.3157 2.8157 -2.7841
C 0.4969 -0.4982 0.8290

Vibrational wavenumbers, cm⁻¹: 35, 92, 108, 131, 142, 167, 199, 213, 242, 284, 297, 338, 350, 396, 425, 491, 546, 557, 676, 707, 732, 800, 814, 842, 886, 905, 906, 935, 976, 980, 1075, 1115, 1140, 1162, 1186, 1197, 1217, 1223, 1276, 1341, 1363, 1400, 1419, 1433, 1466, 1488, 1494, 1496, 1500, 1509, 1513, 1519, 1567, 1771, 3031, 3033, 3065, 3076, 3102, 3110, 3117, 3135, 3146, 3178, 3255, 3265
Zero-point energy: 122.3 kcal/mol
Entropy at 298.15 K (vibrations below 60 cm^-1 counted as 60): 461.2 J/(mol K)
Rotational constants (GHz): 1.019, 0.681, 0.434

COC(=O)c1cscc1C(N)=O, C7H7NO3S:

19
C7H7NO3S
C 0.3223 -0.9439 -3.1971
N 1.9268 -0.2606 1.8067
C -0.6672 0.2872 0.0935
H 1.9411 -0.5396 0.8365
S -2.7605 1.3735 1.0858
O 0.7698 0.5718 3.5510
H 1.2441 -0.3894 -3.3483
C -1.4367 1.1094 2.1186
H 2.7035 -0.4347 2.4177
C -1.9348 0.7075 -0.2362
C -0.3710 0.5245 1.4887
O -0.4423 -0.3573 -2.1366
O 1.3029 -0.7616 -0.8131
C 0.8294 0.2738 2.3676
C 0.1802 -0.3249 -0.9524
H -0.3116 -0.8834 -4.0736
H -1.4591 1.3836 3.1593
H 0.5598 -1.9778 -2.9630
H -2.3966 0.6420 -1.2052

Vibrational wavenumbers, cm⁻¹: 23, 50, 112, 160, 169, 174, 226, 242, 323, 349, 376, 443, 457, 483, 573, 589, 628, 706, 709, 751, 781, 827, 834, 868, 903, 919, 977, 1069, 1140, 1153, 1186, 1192, 1225, 1284, 1384, 1416, 1460, 1489, 1497, 1508, 1540, 1640, 1736, 1758, 3069, 3154, 3184, 3263, 3269, 3493, 3697
Zero-point energy: 86.4 kcal/mol
Entropy at 298.15 K (vibrations below 60 cm^-1 counted as 60): 442.2 J/(mol K)
Rotational constants (GHz): 1.071, 0.698, 0.424

COC(=O)c1cscc1CN, C7H9NO2S:

20
C7H9NO2S
H -3.0628 1.9634 -0.4120
H 4.0701 -0.4101 1.2038
H 0.9672 2.1377 1.6500
C 3.2470 -0.8405 0.6456
S -1.2857 2.8241 1.0227
C 0.1116 1.8585 1.0600
O 0.9433 -1.3017 -0.4820
C -1.2911 0.6745 -0.3909
C -0.0176 0.7449 0.2688
H -2.6490 -1.5653 0.1341
H 2.9459 -1.7920 1.0754
H 3.5240 -0.9912 -0.3942
C -1.7633 -0.4240 -1.3083
H -2.6699 -0.0803 -1.8072
O 2.1815 0.1103 0.7441
C 1.0506 -0.2588 0.1216
N -2.0440 -1.7026 -0.6648
H -1.0167 -0.6031 -2.0797
C -2.0664 1.7504 -0.0612
H -1.1747 -2.0941 -0.3260

Vibrational wavenumbers, cm⁻¹: 49, 109, 116, 141, 157, 169, 215, 260, 333, 348, 353, 413, 470, 497, 573, 676, 721, 740, 802, 820, 843, 867, 890, 904, 917, 985, 1100, 1115, 1156, 1185, 1186, 1213, 1224, 1300, 1372, 1394, 1441, 1467, 1490, 1494, 1496, 1509, 1568, 1658, 1765, 3056, 3066, 3111, 3149, 3181, 3241, 3262, 3502, 3592
Zero-point energy: 98.2 kcal/mol
Entropy at 298.15 K (vibrations below 60 cm^-1 counted as 60): 433.3 J/(mol K)
Rotational constants (GHz): 1.283, 0.791, 0.507